# Calculated isomers of C12H16N2O (gas phase, 298.15 K, from a machine-learned potential, ±0.7 kcal/mol)

isomer: enthalpy above the lowest of these (kcal/mol)
CC(=O)CN(C)/C=C/c1ccc(N)cc1: 15.3
CC(=O)NN1CC[C@H](c2ccccc2)C1: 13.2
Cc1ccc(/C=C/N(C)CC(N)=O)cc1: 0.0